Computed bond strengths (gas phase, 298.15 K, from a machine-learned potential, ±0.6 kcal/mol):

FC(F)(F)c1ccncc1C1CC1

| bond | radicals formed | bond dissociation enthalpy (kcal/mol) |
| --- | --- | --- |
| C-H | FC(F)(F)c1ccncc1[C]1CC1 + hydrogen atom ([H]) | 96.2 |
| C-H | FC(F)(F)c1ccn[c]c1C1CC1 + hydrogen atom ([H]) | 105.9 |
| C-C | F[C](F)F + [c]1ccncc1C1CC1 | 106.5 |
| C-H | FC(F)(F)c1c[c]ncc1C1CC1 + hydrogen atom ([H]) | 108.1 |
| C-H | FC(F)(F)c1ccncc1C1[CH]C1 + hydrogen atom ([H]) | 108.4 |
| C-C | FC(F)(F)c1[c]cncc1 + [CH]1CC1 | 113.4 |
| C-H | FC(F)(F)c1[c]cncc1C1CC1 + hydrogen atom ([H]) | 114.2 |
| C-F | fluorine atom ([F]) + F[C](F)c1ccncc1C1CC1 | 118.7 |

FC(F)(F)c1ccncc1Cc1ccccc1

| bond | radicals formed | bond dissociation enthalpy (kcal/mol) |
| --- | --- | --- |
| C-H | FC(F)(F)c1ccncc1[CH]c1ccccc1 + hydrogen atom ([H]) | 83.4 |
| C-C | [CH2]c1cnccc1C(F)(F)F + phenyl radical ([c]1ccccc1) | 90.2 |
| C-C | FC(F)(F)c1[c]cncc1 + benzyl radical ([CH2]c1ccccc1) | 91.8 |
| C-C | F[C](F)F + [c]1ccncc1Cc1ccccc1 | 107.7 |
| C-H | FC(F)(F)c1ccn[c]c1Cc1ccccc1 + hydrogen atom ([H]) | 107.7 |
| C-H | FC(F)(F)c1c[c]ncc1Cc1ccccc1 + hydrogen atom ([H]) | 108.0 |
| C-H | FC(F)(F)c1ccncc1Cc1[c]cccc1 + hydrogen atom ([H]) | 112.7 |
| C-H | FC(F)(F)c1ccncc1Cc1c[c]ccc1 + hydrogen atom ([H]) | 112.7 |
| C-H | FC(F)(F)c1ccncc1Cc1cc[c]cc1 + hydrogen atom ([H]) | 113.1 |
| C-H | FC(F)(F)c1[c]cncc1Cc1ccccc1 + hydrogen atom ([H]) | 114.1 |
| C-F | fluorine atom ([F]) + F[C](F)c1ccncc1Cc1ccccc1 | 118.2 |

FC(F)(F)c1cnccc1C1CC1

| bond | radicals formed | bond dissociation enthalpy (kcal/mol) |
| --- | --- | --- |
| C-H | FC(F)(F)c1cnccc1[C]1CC1 + hydrogen atom ([H]) | 97.8 |
| C-H | FC(F)(F)c1cn[c]cc1C1CC1 + hydrogen atom ([H]) | 107.8 |
| C-H | FC(F)(F)c1[c]nccc1C1CC1 + hydrogen atom ([H]) | 107.9 |
| C-C | F[C](F)F + [c]1cnccc1C1CC1 | 108.4 |
| C-H | FC(F)(F)c1cnccc1C1[CH]C1 + hydrogen atom ([H]) | 108.7 |
| C-H | FC(F)(F)c1cnc[c]c1C1CC1 + hydrogen atom ([H]) | 112.9 |
| C-C | FC(F)(F)c1[c]ccnc1 + [CH]1CC1 | 113.7 |
| C-F | fluorine atom ([F]) + F[C](F)c1cnccc1C1CC1 | 120.5 |

FC(F)(F)c1cnccc1Cc1ccccc1

| bond | radicals formed | bond dissociation enthalpy (kcal/mol) |
| --- | --- | --- |
| C-H | FC(F)(F)c1cnccc1[CH]c1ccccc1 + hydrogen atom ([H]) | 84.2 |
| C-C | FC(F)(F)c1[c]ccnc1 + benzyl radical ([CH2]c1ccccc1) | 91.8 |
| C-C | [CH2]c1ccncc1C(F)(F)F + phenyl radical ([c]1ccccc1) | 91.9 |
| C-H | FC(F)(F)c1cn[c]cc1Cc1ccccc1 + hydrogen atom ([H]) | 107.7 |
| C-H | FC(F)(F)c1[c]nccc1Cc1ccccc1 + hydrogen atom ([H]) | 108.1 |
| C-C | F[C](F)F + [c]1cnccc1Cc1ccccc1 | 109.3 |
| C-H | FC(F)(F)c1cnccc1Cc1c[c]ccc1 + hydrogen atom ([H]) | 112.8 |
| C-H | FC(F)(F)c1cnccc1Cc1[c]cccc1 + hydrogen atom ([H]) | 112.9 |
| C-H | FC(F)(F)c1cnccc1Cc1cc[c]cc1 + hydrogen atom ([H]) | 113.1 |
| C-H | FC(F)(F)c1cnc[c]c1Cc1ccccc1 + hydrogen atom ([H]) | 114.0 |
| C-F | fluorine atom ([F]) + F[C](F)c1cnccc1Cc1ccccc1 | 120.0 |

Fc1ccncc1C(F)(F)F

| bond | radicals formed | bond dissociation enthalpy (kcal/mol) |
| --- | --- | --- |
| C-H | Fc1c[c]ncc1C(F)(F)F + hydrogen atom ([H]) | 108.2 |
| C-H | Fc1ccn[c]c1C(F)(F)F + hydrogen atom ([H]) | 108.8 |
| C-C | Fc1[c]cncc1 + F[C](F)F | 109.6 |
| C-H | Fc1[c]cncc1C(F)(F)F + hydrogen atom ([H]) | 116.3 |
| C-F | F[C](F)c1cnccc1F + fluorine atom ([F]) | 119.8 |
| C-F | fluorine atom ([F]) + FC(F)(F)c1[c]ccnc1 | 125.1 |

Fc1ccncc1C1CC1

| bond | radicals formed | bond dissociation enthalpy (kcal/mol) |
| --- | --- | --- |
| C-H | Fc1ccncc1[C]1CC1 + hydrogen atom ([H]) | 98.1 |
| C-H | Fc1ccn[c]c1C1CC1 + hydrogen atom ([H]) | 106.2 |
| C-H | Fc1c[c]ncc1C1CC1 + hydrogen atom ([H]) | 108.0 |
| C-H | Fc1ccncc1C1[CH]C1 + hydrogen atom ([H]) | 108.4 |
| C-C | Fc1[c]cncc1 + [CH]1CC1 | 115.2 |
| C-H | Fc1[c]cncc1C1CC1 + hydrogen atom ([H]) | 115.4 |
| C-F | fluorine atom ([F]) + [c]1ccncc1C1CC1 | 125.0 |